# Computed electron affinities of radicals (isolated molecules, 298.15 K, machine-learned potential, ±0.4 kcal/mol)

radical                 anion                    electron affinity (kcal/mol)
CP(C)COS([O])(=O)=O     CP(C)COS(=O)(=O)[O-]     112.7
COc1cc([O])no1          COc1cc([O-])no1          60.5
CSC(=O)[CH]c1ccc(F)cc1  CSC(=O)[CH-]c1ccc(F)cc1  53.4
O=C([CH]O)NO            O=C([CH-]O)NO            34.1
[O]CC(=O)NO             O=C(C[O-])NO             64.8
O=C(CO)[N]O             O=C(CO)[N-]O             63.8
[O]NC(=O)CO             O=C(CO)N[O-]             48.9